**Bond dissociation enthalpy by substituent, calculated (isolated molecules, 298.15 K, ±0.5 kcal/mol)**

{"substituent": "acetamido", "molecule": "CC(=O)NCc1cccc(C(C)=O)c1", "product": "[CH2]NC(C)=O + CC(=O)c1c[c]ccc1", "bond_dissociation_enthalpy_kcal_per_mol": 96.9}
{"substituent": "allyl", "molecule": "C=CCCc1cccc(C(C)=O)c1", "product": "[CH2]CC=C + CC(=O)c1c[c]ccc1", "bond_dissociation_enthalpy_kcal_per_mol": 103.3}
{"substituent": "chloromethyl", "molecule": "CC(=O)c1cccc(CCCl)c1", "product": "CC(=O)c1c[c]ccc1 + [CH2]CCl", "bond_dissociation_enthalpy_kcal_per_mol": 102.7}
{"substituent": "methylthio", "molecule": "CSCc1cccc(C(C)=O)c1", "product": "[CH2]SC + CC(=O)c1c[c]ccc1", "bond_dissociation_enthalpy_kcal_per_mol": 96.2}
{"substituent": "methylsulfonyl", "molecule": "CC(=O)c1cccc(CS(C)(=O)=O)c1", "product": "CC(=O)c1c[c]ccc1 + [CH2]S(C)(=O)=O", "bond_dissociation_enthalpy_kcal_per_mol": 107.0}
{"substituent": "4-cyanophenyl", "molecule": "CC(=O)c1cccc(Cc2ccc(C#N)cc2)c1", "product": "CC(=O)c1c[c]ccc1 + [CH2]c1ccc(C#N)cc1", "bond_dissociation_enthalpy_kcal_per_mol": 90.2}
{"substituent": "H", "molecule": "CC(=O)c1cccc(C)c1", "product": "CC(=O)c1c[c]ccc1 + [CH3]", "bond_dissociation_enthalpy_kcal_per_mol": 103.4}
{"substituent": "carboxymethyl", "molecule": "CC(=O)c1cccc(CCC(=O)O)c1", "product": "CC(=O)c1c[c]ccc1 + [CH2]CC(=O)O", "bond_dissociation_enthalpy_kcal_per_mol": 103.6}
{"substituent": "tert-butyl", "molecule": "CC(=O)c1cccc(CC(C)(C)C)c1", "product": "CC(=O)c1c[c]ccc1 + [CH2]C(C)(C)C", "bond_dissociation_enthalpy_kcal_per_mol": 104.0}
{"substituent": "cyanomethyl", "molecule": "CC(=O)c1cccc(CCC#N)c1", "product": "CC(=O)c1c[c]ccc1 + [CH2]CC#N", "bond_dissociation_enthalpy_kcal_per_mol": 104.4}

{"substituent": "ethyl", "molecule": "C=CC(CC)OC(=O)CCC#N", "product": "C=C[C](CC)OC(=O)CCC#N + [H]", "bond_dissociation_enthalpy_kcal_per_mol": 85.7}
{"substituent": "hydroxy", "molecule": "C=CC(O)OC(=O)CCC#N", "product": "C=C[C](O)OC(=O)CCC#N + [H]", "bond_dissociation_enthalpy_kcal_per_mol": 86.0}
{"substituent": "4-cyanophenyl", "molecule": "C=CC(OC(=O)CCC#N)c1ccc(C#N)cc1", "product": "C=C[C](OC(=O)CCC#N)c1ccc(C#N)cc1 + [H]", "bond_dissociation_enthalpy_kcal_per_mol": 81.9}
{"substituent": "H", "molecule": "C=CCOC(=O)CCC#N", "product": "C=C[CH]OC(=O)CCC#N + [H]", "bond_dissociation_enthalpy_kcal_per_mol": 83.7}
{"substituent": "methoxymethyl", "molecule": "C=CC(COC)OC(=O)CCC#N", "product": "C=C[C](COC)OC(=O)CCC#N + [H]", "bond_dissociation_enthalpy_kcal_per_mol": 85.3}
{"substituent": "cyclobutyl", "molecule": "C=CC(OC(=O)CCC#N)C1CCC1", "product": "C=C[C](OC(=O)CCC#N)C1CCC1 + [H]", "bond_dissociation_enthalpy_kcal_per_mol": 84.9}

{"substituent": "methoxy", "molecule": "COCNCC=O", "product": "CO[CH]NCC=O + [H]", "bond_dissociation_enthalpy_kcal_per_mol": 94.2}
{"substituent": "hydroxymethyl", "molecule": "O=CCNCCO", "product": "O=CCN[CH]CO + [H]", "bond_dissociation_enthalpy_kcal_per_mol": 91.1}
{"substituent": "methylthio", "molecule": "CSCNCC=O", "product": "CS[CH]NCC=O + [H]", "bond_dissociation_enthalpy_kcal_per_mol": 90.7}
{"substituent": "carbamoyl", "molecule": "NC(=O)CNCC=O", "product": "NC(=O)[CH]NCC=O + [H]", "bond_dissociation_enthalpy_kcal_per_mol": 86.2}
{"substituent": "dimethylamino", "molecule": "CN(C)CNCC=O", "product": "CN(C)[CH]NCC=O + [H]", "bond_dissociation_enthalpy_kcal_per_mol": 92.5}
{"substituent": "mercapto", "molecule": "O=CCNCS", "product": "O=CCN[CH]S + [H]", "bond_dissociation_enthalpy_kcal_per_mol": 90.0}
{"substituent": "ethyl", "molecule": "CCCNCC=O", "product": "CC[CH]NCC=O + [H]", "bond_dissociation_enthalpy_kcal_per_mol": 91.7}
{"substituent": "isopropyl", "molecule": "CC(C)CNCC=O", "product": "CC(C)[CH]NCC=O + [H]", "bond_dissociation_enthalpy_kcal_per_mol": 92.5}
{"substituent": "hydroxy", "molecule": "O=CCNCO", "product": "O=CCN[CH]O + [H]", "bond_dissociation_enthalpy_kcal_per_mol": 95.2}
{"substituent": "aminomethyl", "molecule": "NCCNCC=O", "product": "NC[CH]NCC=O + [H]", "bond_dissociation_enthalpy_kcal_per_mol": 92.1}
{"substituent": "bromo", "molecule": "O=CCNCBr", "product": "O=CCN[CH]Br + [H]", "bond_dissociation_enthalpy_kcal_per_mol": 96.7}
{"substituent": "cyano", "molecule": "N#CCNCC=O", "product": "N#C[CH]NCC=O + [H]", "bond_dissociation_enthalpy_kcal_per_mol": 82.0}
{"substituent": "chloro", "molecule": "O=CCNCCl", "product": "O=CCN[CH]Cl + [H]", "bond_dissociation_enthalpy_kcal_per_mol": 97.8}
{"substituent": "phenyl", "molecule": "O=CCNCc1ccccc1", "product": "O=CCN[CH]c1ccccc1 + [H]", "bond_dissociation_enthalpy_kcal_per_mol": 83.0}
{"substituent": "fluoro", "molecule": "O=CCNCF", "product": "O=CCN[CH]F + [H]", "bond_dissociation_enthalpy_kcal_per_mol": 98.5}
{"substituent": "acetyl", "molecule": "CC(=O)CNCC=O", "product": "CC(=O)[CH]NCC=O + [H]", "bond_dissociation_enthalpy_kcal_per_mol": 77.2}
{"substituent": "carboxy", "molecule": "O=CCNCC(=O)O", "product": "O=CCN[CH]C(=O)O + [H]", "bond_dissociation_enthalpy_kcal_per_mol": 79.2}
{"substituent": "nitro", "molecule": "O=CCNC[N+](=O)[O-]", "product": "O=CCN[CH][N+](=O)[O-] + [H]", "bond_dissociation_enthalpy_kcal_per_mol": 85.3}
{"substituent": "formyl", "molecule": "O=CCNCC=O", "product": "O=C[CH]NCC=O + [H]", "bond_dissociation_enthalpy_kcal_per_mol": 73.5}
{"substituent": "benzyl", "molecule": "O=CCNCCc1ccccc1", "product": "O=CCN[CH]Cc1ccccc1 + [H]", "bond_dissociation_enthalpy_kcal_per_mol": 91.2}
{"substituent": "ethynyl", "molecule": "C#CCNCC=O", "product": "C#C[CH]NCC=O + [H]", "bond_dissociation_enthalpy_kcal_per_mol": 80.6}
{"substituent": "vinyl", "molecule": "C=CCNCC=O", "product": "C=C[CH]NCC=O + [H]", "bond_dissociation_enthalpy_kcal_per_mol": 79.2}
{"substituent": "methylsulfonyl", "molecule": "CS(=O)(=O)CNCC=O", "product": "CS(=O)(=O)[CH]NCC=O + [H]", "bond_dissociation_enthalpy_kcal_per_mol": 90.8}
{"substituent": "acetamido", "molecule": "CC(=O)NCNCC=O", "product": "CC(=O)N[CH]NCC=O + [H]", "bond_dissociation_enthalpy_kcal_per_mol": 95.0}
{"substituent": "amino", "molecule": "NCNCC=O", "product": "N[CH]NCC=O + [H]", "bond_dissociation_enthalpy_kcal_per_mol": 91.8}
{"substituent": "methyl", "molecule": "CCNCC=O", "product": "C[CH]NCC=O + [H]", "bond_dissociation_enthalpy_kcal_per_mol": 91.5}
{"substituent": "cyclopropyl", "molecule": "O=CCNCC1CC1", "product": "O=CCN[CH]C1CC1 + [H]", "bond_dissociation_enthalpy_kcal_per_mol": 91.4}
{"substituent": "acetoxy", "molecule": "CC(=O)OCNCC=O", "product": "CC(=O)O[CH]NCC=O + [H]", "bond_dissociation_enthalpy_kcal_per_mol": 97.8}
{"substituent": "methoxycarbonyl", "molecule": "COC(=O)CNCC=O", "product": "COC(=O)[CH]NCC=O + [H]", "bond_dissociation_enthalpy_kcal_per_mol": 80.8}
{"substituent": "trifluoromethyl", "molecule": "O=CCNCC(F)(F)F", "product": "O=CCN[CH]C(F)(F)F + [H]", "bond_dissociation_enthalpy_kcal_per_mol": 91.5}
{"substituent": "tert-butyl", "molecule": "CC(C)(C)CNCC=O", "product": "CC(C)(C)[CH]NCC=O + [H]", "bond_dissociation_enthalpy_kcal_per_mol": 92.1}
{"substituent": "H", "molecule": "CNCC=O", "product": "[CH2]NCC=O + [H]", "bond_dissociation_enthalpy_kcal_per_mol": 92.2}